# Geometry, calculated (gas phase, Å, at the energy minimum)

## C[S@](=O)c1cccc(-c2cccs2)c1, C11H10OS2

24
C[S@](=O)c1cccc(-c2cccs2)c1 C11H10OS2
C 1.891 -3.436 -0.185
H -0.722 -2.848 -2.059
H 1.449 0.236 -0.048
C -1.908 -0.075 -0.499
H -2.843 0.432 -0.302
C -1.917 -1.277 -1.199
C 0.022 3.814 1.521
H -2.856 -1.700 -1.527
H 1.017 -4.047 -0.402
C -0.708 0.502 -0.077
C -0.725 -1.924 -1.495
H 0.698 4.635 1.705
O 3.102 -1.228 -0.948
H 2.797 -4.033 -0.246
H 1.806 -2.962 0.791
H -1.755 4.483 2.635
C -0.684 1.776 0.647
C 0.468 -1.355 -1.058
C -1.250 3.762 2.014
C 0.347 2.676 0.739
S 2.037 -2.139 -1.425
S -2.055 2.332 1.533
H 1.297 2.535 0.246
C 0.492 -0.159 -0.363

Rotational constants (GHz): 1.194, 0.293, 0.248

## CN(C)c1ccc(C=O)nc1, C8H10N2O

21
CN(C)c1ccc(C=O)nc1 C8H10N2O
C 0.018 -0.321 0.043
H 0.698 4.034 1.819
H 2.200 -1.796 -0.800
C 1.446 -2.274 -0.165
C -1.209 1.747 0.095
C 1.029 0.359 0.757
O -1.118 4.475 1.042
C -0.197 3.719 1.260
C -1.122 0.426 -0.299
H -1.928 -0.018 -0.863
H -0.526 -3.253 -1.410
N 0.943 1.627 1.135
H -2.070 2.353 -0.145
N 0.144 -1.650 -0.286
C -0.762 -2.202 -1.272
H -0.687 -1.695 -2.240
H 1.793 -2.241 0.866
C -0.160 2.312 0.814
H -1.793 -2.137 -0.927
H 1.943 -0.148 1.030
H 1.359 -3.317 -0.452

Rotational constants (GHz): 3.344, 0.592, 0.507

## C#Cc1ccnc(CCO)c1NC(=O)C1(C(C)(C)C)CCCC1, C19H26N2O2

49
C#Cc1ccnc(CCO)c1NC(=O)C1(C(C)(C)C)CCCC1 C19H26N2O2
H -1.373 -1.990 3.865
H -2.036 0.340 3.627
H -1.170 3.374 -4.855
H 1.577 0.001 -4.179
H -2.716 -1.363 1.986
H 3.787 -0.704 2.229
H -0.291 -0.649 -0.945
H 1.763 -0.442 3.313
C -1.570 3.112 -2.764
C 0.611 -0.382 1.486
C -0.694 -0.695 2.291
H -1.155 1.421 2.535
C 1.770 0.111 2.375
O 0.597 1.907 0.671
H -0.402 -2.828 2.663
H -3.218 3.000 1.451
N -0.197 0.333 -0.739
C -2.670 2.800 0.563
O -0.534 -1.920 -2.488
C 0.164 -1.500 -3.664
C 1.262 -1.598 0.797
H 0.704 -2.016 -0.042
C -1.875 -1.032 1.374
H -1.165 -2.599 -2.727
C 2.647 -1.083 0.408
H 3.539 0.726 1.246
C -0.497 -1.897 3.221
H 0.374 -1.792 3.866
C 0.056 0.944 -3.074
H 0.850 -2.285 -3.989
H -1.630 -1.844 0.686
H -0.336 0.704 3.923
H 1.370 -2.393 1.535
C -1.334 2.305 -1.650
C -1.074 0.520 3.143
H 2.577 -0.483 -0.501
H -2.202 -0.172 0.793
H 1.583 -0.444 -2.468
C 0.345 0.736 0.454
H -2.217 3.972 -2.678
H 3.352 -1.888 0.211
C -0.993 2.771 -3.974
N -0.209 1.704 -4.140
C -0.479 1.206 -1.804
H -0.542 -1.290 -4.470
H 1.662 1.167 2.602
C -2.022 2.568 -0.428
C 3.066 -0.190 1.593
C 0.944 -0.243 -3.328

Rotational constants (GHz): 0.388, 0.218, 0.180

## COC(=O)[C@H]1CCN[C@@](C#Cc2nncs2)(C[N+](=O)[O-])SC1, C12H14N4O4S2

36
COC(=O)[C@H]1CCN[C@@](C#Cc2nncs2)(C[N+](=O)[O-])SC1 C12H14N4O4S2
H 3.487 -3.809 3.177
N -0.965 0.349 -3.550
H -0.199 0.560 1.561
C -0.316 -2.190 0.764
C -0.832 -0.130 -1.094
C -1.273 1.247 -0.845
H 0.262 -2.545 -0.084
S -3.112 4.528 -1.504
C 0.571 -1.415 1.758
O 1.708 -3.436 2.173
C -1.354 -0.599 -2.458
O 0.225 0.410 -3.839
C 1.895 -2.132 1.910
N -2.004 5.781 0.421
H 0.087 -1.471 2.737
H 1.284 1.461 -0.091
H 0.997 -0.092 -1.929
H 3.521 -4.130 1.436
C -2.865 5.925 -0.545
C 2.915 -4.191 2.336
C 1.311 0.375 0.044
H -0.911 -1.562 -2.696
S -1.710 -1.236 0.135
H -2.437 -0.638 -2.464
O -1.848 1.007 -4.071
C -1.577 2.402 -0.663
H 2.598 -5.211 2.518
N 0.594 -0.323 -1.028
O 2.985 -1.627 1.819
H -0.772 -3.051 1.249
N -1.478 4.525 0.464
H -3.382 6.853 -0.728
H 2.348 0.049 -0.021
H 1.445 0.498 2.158
C 0.762 0.063 1.429
C -1.960 3.754 -0.479

Rotational constants (GHz): 0.403, 0.124, 0.106

## Cc1ccc2cc(C)c(S(N)(=O)=O)cc2c1, C12H13NO2S

29
Cc1ccc2cc(C)c(S(N)(=O)=O)cc2c1 C12H13NO2S
H -2.631 -3.526 -2.982
H 1.085 -0.378 -3.251
H 2.432 2.761 1.405
C -1.978 -3.699 -2.126
H -1.964 -2.244 0.182
O -1.089 1.025 3.542
H -2.595 -4.010 -1.286
H 1.136 3.753 0.758
C -1.300 -1.845 -0.574
C -0.552 -0.679 -0.274
C 1.779 2.902 0.544
O -0.378 3.238 2.661
C 0.970 1.665 0.279
S -0.157 1.837 2.826
H 1.344 0.922 4.187
H -1.315 -0.421 1.738
C 0.084 1.097 1.242
H 2.395 3.130 -0.322
C -0.652 -0.031 0.978
C -0.315 -1.911 -2.762
C 0.321 -0.138 -1.244
C 1.063 1.027 -0.934
H 1.580 2.569 3.972
H -0.229 -2.396 -3.726
C -1.193 -2.464 -1.794
H -1.313 -4.523 -2.385
H 1.727 1.431 -1.689
C 0.421 -0.786 -2.500
N 1.325 1.694 3.535

Rotational constants (GHz): 1.110, 0.276, 0.232